Geometry of O=C(O)[C@@H](Nc1ccccc1Cl)c1cncc2ccccc12, C17H13ClN2O2, calculated (isolated molecules, Å, at the energy minimum):

Rotational constants (GHz): 0.374, 0.186, 0.175

35
C17H13ClN2O2
O 2.0415 2.7748 0.0857
C 0.8861 2.6350 -0.2178
O -0.0240 3.6140 -0.1518
C 0.2754 1.3433 -0.7414
N 1.3287 0.3653 -0.8137
C 1.2678 -0.6980 -1.6925
C 0.0788 -1.1156 -2.3016
C 0.0608 -2.2106 -3.1575
C 1.2221 -2.9193 -3.4314
C 2.4143 -2.5210 -2.8360
C 2.4295 -1.4318 -1.9829
Cl 3.9286 -0.9462 -1.2569
C -0.9133 0.9316 0.1064
C -2.1681 0.9915 -0.4439
N -3.3190 0.6659 0.1991
C -3.2061 0.2688 1.4427
C -1.9759 0.1700 2.1413
C -1.9299 -0.2492 3.4908
C -0.7304 -0.3157 4.1502
C 0.4608 0.0368 3.4802
C 0.4447 0.4397 2.1679
C -0.7826 0.5142 1.4617
H 0.4317 4.3975 0.1809
H -0.1143 1.5862 -1.7397
H 2.2497 0.7491 -0.6586
H -0.8425 -0.5956 -2.0877
H -0.8756 -2.5087 -3.6068
H 1.2080 -3.7704 -4.0955
H 3.3378 -3.0474 -3.0282
H -2.2887 1.3167 -1.4712
H -4.1237 0.0048 1.9579
H -2.8536 -0.5115 3.9894
H -0.6908 -0.6357 5.1815
H 1.4027 -0.0168 4.0075
H 1.3695 0.6882 1.6717